Conformers of O=C1N[C@@H]([C@H]2CO2)[C@@H]1[SiH3], computed (isolated molecules, atoms numbered as in the SMILES, hydrogens last, ±0.4 kJ/mol)

conformer,shape,ΔE (kJ/mol)
1,N3-C4-C5-C6 -155°,0.0
2,N3-C4-C5-C6 -18°,3.9
3,N3-C4-C5-C6 70°,8.4